# Enthalpies of isomers of C8H18BNO4S2 (computed, gas phase, 298.15 K, machine-learned potential, ±0.011 eV)

| isomer | relative enthalpy (eV) |
| --- | --- |
| COCOB(O)[C@]1(SC)C[C@@H](N)S[C@H](O)C1 | 0.101 |
| COCOB(O)[C@]1(SC)C[C@H](N)S[C@@H](O)C1 | 0.096 |
| COCOB(O)[C@]1(SC)C[C@H](N)S[C@H](O)C1 | 0.059 |
| COCOB(O)[C@@]1(SC)C[C@H](N)S[C@H](O)C1 | 0.000 |